## Reaction energies (calculated, isolated molecules, 298.15 K, ±0.6 kcal/mol)

reaction: type | heat of reaction (kcal/mol) | Gibbs energy of reaction (kcal/mol)
CC1([SiH3])OCCO1 + chlorine (ClCl) = CC1([SiH3])OCC(Cl)O1 + hydrogen chloride (Cl): chlorination of a saturated carbon | -33.3 | -32.4
CC1([SiH3])OCCO1 + chlorine (ClCl) = [SiH3]C1(CCl)OCCO1 + hydrogen chloride (Cl): chlorination of a saturated carbon | -27.2 | -26.4
CC1OCCO1 + chlorine (ClCl) = CC1(Cl)OCCO1 + hydrogen chloride (Cl): chlorination of a saturated carbon | -37.1 | -36.1
CC1OCCO1 + chlorine (ClCl) = CC1OCC(Cl)O1 + hydrogen chloride (Cl): chlorination of a saturated carbon | -33.6 | -32.9
COC1(C)OCCO1 + chlorine (ClCl) = CC1(OCCl)OCCO1 + hydrogen chloride (Cl): chlorination of a saturated carbon | -30.5 | -30.4
COC1(C)OCCO1 + chlorine (ClCl) = COC1(CCl)OCCO1 + hydrogen chloride (Cl): chlorination of a saturated carbon | -26.7 | -26.2
COCC1(C)OCCO1 + chlorine (ClCl) = COCC1(C)OCC(Cl)O1 + hydrogen chloride (Cl): chlorination of a saturated carbon | -34.1 | -33.4
COCC1(C)OCCO1 + methane (C) = CC1(C)OCCO1 + dimethyl ether (COC): exchange of groups with methane | 3.7 | 2.4
COCC1(C)OCCO1 + chlorine (ClCl) = COC(Cl)C1(C)OCCO1 + hydrogen chloride (Cl): chlorination of a saturated carbon | -32.5 | -31.8
CP(C)C1(C)OCCO1 + chlorine (ClCl) = CP(CCl)C1(C)OCCO1 + hydrogen chloride (Cl): chlorination of a saturated carbon | -25.6 | -25.2
CP(C)C1(C)OCCO1 + chlorine (ClCl) = CP(C)C1(C)OCC(Cl)O1 + hydrogen chloride (Cl): chlorination of a saturated carbon | -32.8 | -31.5
CS(=O)C1(C)OCCO1 + chlorine (ClCl) = CC1(S(=O)CCl)OCCO1 + hydrogen chloride (Cl): chlorination of a saturated carbon | -24.2 | -23.6
CS(=O)C1(C)OCCO1 + chlorine (ClCl) = CS(=O)C1(C)OCC(Cl)O1 + hydrogen chloride (Cl): chlorination of a saturated carbon | -32.1 | -31.3
CSC1(C)OCCO1 + hydrogen peroxide (OO) = CS(=O)C1(C)OCCO1 + water (O): oxidation of the sulfur atom with hydrogen peroxide | -51.1 | -49.4
CSC1(C)OCCO1 + chlorine (ClCl) = CSC1(CCl)OCCO1 + hydrogen chloride (Cl): chlorination of a saturated carbon | -25.8 | -25.4
CSC1(C)OCCO1 + chlorine (ClCl) = CSC1(C)OCC(Cl)O1 + hydrogen chloride (Cl): chlorination of a saturated carbon | -32.2 | -31.3
C#CC(=C)C1CO1 + 1,3-butadiene (C=CC=C) = C#CC1(C2CO2)CC=CCC1: Diels-Alder reaction with 1,3-butadiene | -37.5 | -22.4
C#CC(=C)C1CO1 + methane (C) = propyne (C#CC) + vinyloxirane (C=CC1CO1): exchange of groups with methane | 5.1 | 3.9
C#CC(=C)C1CO1 + chlorine (ClCl) = C#CC(=C)C1(Cl)CO1 + hydrogen chloride (Cl): chlorination of a saturated carbon | -29.3 | -28.5
C#CC(=C)C1CO1 + hydrogen ([H][H]) = C#CC(C)C1CO1: hydrogenation of the C=C bond | -27.8 | -19.2
C=C(B(O)O)C1CO1 + hydrogen chloride (Cl) = OB(O)C(CCl)C1CO1: addition of hydrogen chloride to the C=C bond | -11.4 | -0.8
C=C(B(O)O)C1CO1 + 1,3-butadiene (C=CC=C) = OB(O)C1(C2CO2)CC=CCC1: Diels-Alder reaction with 1,3-butadiene | -34.1 | -19.3
C=C(B(O)O)C1CO1 + chlorine (ClCl) = C=C(B(O)O)C1(Cl)CO1 + hydrogen chloride (Cl): chlorination of a saturated carbon | -28.0 | -27.8
C=C(B(O)O)C1CO1 + chlorine (ClCl) = C=C(B(O)O)C1OC1Cl + hydrogen chloride (Cl): chlorination of a saturated carbon | -29.2 | -28.7
C=C(C#CC)C1CO1 + chlorine (ClCl) = C=C(C#CC)C1OC1Cl + hydrogen chloride (Cl): chlorination of a saturated carbon | -30.8 | -30.2
C=C(C#CC)C1CO1 + water (O) = CC#CC(C)(O)C1CO1: addition of water to the C=C bond | -10.3 | 1.3
C=C(C#CC)C1CO1 + chlorine (ClCl) = C=C(C#CCCl)C1CO1 + hydrogen chloride (Cl): chlorination of a saturated carbon | -23.8 | -22.9
C=C(C#CC)C1CO1 + hydrogen bromide (Br) = CC#CC(CBr)C1CO1: addition of hydrogen bromide to the C=C bond | -12.7 | -2.1
C=C(C#N)C1CO1 + methane (C) = vinyloxirane (C=CC1CO1) + acetonitrile (CC#N): exchange of groups with methane | 2.3 | 1.1
C=C(C#N)C1CO1 + bromine (BrBr) = N#CC(Br)(CBr)C1CO1: addition of bromine to the C=C bond | -20.0 | -8.5
C=C(C#N)C1CO1 + water (O) = CC(O)(C#N)C1CO1: addition of water to the C=C bond | -10.9 | 0.7
C=C(C#N)C1CO1 + water (O) = N#CC(CO)C1CO1: addition of water to the C=C bond | -7.5 | 3.5
C=C(C(=O)OC)C1CO1 + water (O) = C=C(C(=O)O)C1CO1 + methanol (CO): hydrolysis of the C(=O)-O bond | 4.9 | 3.7
C=C(C(=O)OC)C1CO1 + hydrogen chloride (Cl) = COC(=O)C(C)(Cl)C1CO1: addition of hydrogen chloride to the C=C bond | -11.6 | -0.6
C=C(C(=O)OC)C1CO1 + water (O) = COC(=O)C(C)(O)C1CO1: addition of water to the C=C bond | -11.9 | -0.4
C=C(C(=O)OC)C1CO1 + hydrogen chloride (Cl) = COC(=O)C(CCl)C1CO1: addition of hydrogen chloride to the C=C bond | -12.1 | -1.6